Bond dissociation enthalpies (computed, isolated molecules, 298.15 K, some bonds left out, ±0.5 kcal/mol):

C=Cc1ccc(OC)s1:

bond: radicals formed; bond dissociation enthalpy (kcal/mol)
C-C: vinyl radical ([CH]=C) + COc1cc[c]s1; 122.7
C-O: C=Cc1cc[c]s1 + methoxy radical (C[O]); 102.8
C-O: C=Cc1ccc([O])s1 + methyl radical ([CH3]); 45.5
C-H: [CH]=Cc1ccc(OC)s1 + hydrogen atom ([H]); 111.7
C-H: C=[C]c1ccc(OC)s1 + hydrogen atom ([H]); 102.2
C-H: C=Cc1[c]cc(OC)s1 + hydrogen atom ([H]); 115.1
C-H: C=Cc1c[c]c(OC)s1 + hydrogen atom ([H]); 116.3
C-H: [CH2]Oc1ccc(C=C)s1 + hydrogen atom ([H]); 98.3

CC(Br)=CC=O:

C-C: methyl radical ([CH3]) + O=CC=[C]Br; 100.7
C-Br: C[C]=CC=O + bromine atom ([Br]); 77.6
C-C: [CH]=C(C)Br + formyl radical ([CH]=O); 94.9
C-H: [CH2]C(Br)=CC=O + hydrogen atom ([H]); 87.8
C-H: CC(Br)=[C]C=O + hydrogen atom ([H]); 110.9
C-H: CC(Br)=C[C]=O + hydrogen atom ([H]); 89.6

CC(=O)N(C)CC(C)C:

C-C: methyl radical ([CH3]) + CC(C)CN(C)[C]=O; 85.8
C-N: acetyl radical (C[C]=O) + C[N]CC(C)C; 90.1
C-N: CC(=O)[N]CC(C)C + methyl radical ([CH3]); 88.3
C-N: C[N]C(C)=O + [CH2]C(C)C; 90.2
C-C: [CH2]N(C)C(C)=O + isopropyl radical (C[CH]C); 80.2
C-C: C[CH]CN(C)C(C)=O + methyl radical ([CH3]); 88.7
C-H: [CH2]C(=O)N(C)CC(C)C + hydrogen atom ([H]); 98.9
C-H: [CH2]N(CC(C)C)C(C)=O + hydrogen atom ([H]); 91.6
C-H: CC(=O)N(C)[CH]C(C)C + hydrogen atom ([H]); 93.5
C-H: C[C](C)CN(C)C(C)=O + hydrogen atom ([H]); 97.0
C-H: [CH2]C(C)CN(C)C(C)=O + hydrogen atom ([H]); 101.7

CCC(N=O)[N+](=O)[O-]:

C-C: ethyl radical ([CH2]C) + O=N[CH][N+](=O)[O-]; 62.7
C-N: CC[CH][N+](=O)[O-] + [N]=O; 32.2
C-H: [CH2]CC(N=O)[N+](=O)[O-] + hydrogen atom ([H]); 102.2
C-H: CC[C](N=O)[N+](=O)[O-] + hydrogen atom ([H]); 70.2
C-N: CC[CH]N=O + O=[N+][O-]; 26.8

O=CC1CNCCO1:

C-C: formyl radical ([CH]=O) + [CH]1CNCCO1; 80.8
C-H: O=[C]C1CNCCO1 + hydrogen atom ([H]); 90.0
C-H: O=CC1[CH]NCCO1 + hydrogen atom ([H]); 92.8
N-H: O=CC1C[N]CCO1 + hydrogen atom ([H]); 95.4
C-H: O=CC1CN[CH]CO1 + hydrogen atom ([H]); 93.0
C-H: O=CC1CNC[CH]O1 + hydrogen atom ([H]); 97.3

C=C(OC)C1NCCS1:

C-O: C=[C]C1NCCS1 + methoxy radical (C[O]); 100.6
C-O: C=C([O])C1NCCS1 + methyl radical ([CH3]); 62.0
C-C: C=[C]OC + [CH]1NCCS1; 93.6
C-H: [CH]=C(OC)C1NCCS1 + hydrogen atom ([H]); 113.5
C-H: [CH2]OC(=C)C1NCCS1 + hydrogen atom ([H]); 98.6
C-H: C=C(OC)[C]1NCCS1 + hydrogen atom ([H]); 81.9
N-H: C=C(OC)C1[N]CCS1 + hydrogen atom ([H]); 95.8
C-H: C=C(OC)C1N[CH]CS1 + hydrogen atom ([H]); 94.9
C-H: C=C(OC)C1NC[CH]S1 + hydrogen atom ([H]); 91.9

CC(=O)C(O)CCl:

C-C: methyl radical ([CH3]) + O=[C]C(O)CCl; 87.5
C-C: acetyl radical (C[C]=O) + O[CH]CCl; 79.0
C-O: CC(=O)[CH]CCl + hydroxyl radical ([OH]); 89.7
C-C: CC(=O)[CH]O + [CH2]Cl; 69.9
C-Cl: [CH2]C(O)C(C)=O + chlorine atom ([Cl]); 84.2
C-H: [CH2]C(=O)C(O)CCl + hydrogen atom ([H]); 96.5
C-H: CC(=O)[C](O)CCl + hydrogen atom ([H]); 80.3
O-H: CC(=O)C([O])CCl + hydrogen atom ([H]); 108.2
C-H: CC(=O)C(O)[CH]Cl + hydrogen atom ([H]); 97.9

CC(=CS(C)=O)CCl:

C-C: methyl radical ([CH3]) + CS(=O)C=[C]CCl; 98.4
C-S: [CH]=C(C)CCl + C[S]=O; 63.9
C-S: CC(=C[S]=O)CCl + methyl radical ([CH3]); 50.9
C-C: C[C]=CS(C)=O + [CH2]Cl; 93.4
C-Cl: [CH2]C(C)=CS(C)=O + chlorine atom ([Cl]); 70.7
C-H: [CH2]C(=CS(C)=O)CCl + hydrogen atom ([H]); 88.3
C-H: CC(=[C]S(C)=O)CCl + hydrogen atom ([H]); 107.2
C-H: [CH2]S(=O)C=C(C)CCl + hydrogen atom ([H]); 101.6
C-H: CC([CH]Cl)=CS(C)=O + hydrogen atom ([H]); 85.3